## Electron affinities of radicals (calculated, isolated molecules, 298.15 K, from a machine-learned potential, ±0.5 kcal/mol)

{"radical": "[NH]c1cnc(F)cn1", "anion": "[NH-]c1cnc(F)cn1", "electron_affinity_kcal_per_mol": 54.1}
{"radical": "[NH]c1cnc(S)cn1", "anion": "[NH-]c1cnc(S)cn1", "electron_affinity_kcal_per_mol": 55.5}
{"radical": "Nc1cnc([S])cn1", "anion": "Nc1cnc([S-])cn1", "electron_affinity_kcal_per_mol": 56.6}
{"radical": "[NH]c1cnc([N+](=O)[O-])cn1", "anion": "[NH-]c1cnc([N+](=O)[O-])cn1", "electron_affinity_kcal_per_mol": 78.0}
{"radical": "[O]C(=O)c1cnc(-c2ccccc2)cn1", "anion": "O=C([O-])c1cnc(-c2ccccc2)cn1", "electron_affinity_kcal_per_mol": 88.3}
{"radical": "[O]C(=O)c1cnc(Br)cn1", "anion": "O=C([O-])c1cnc(Br)cn1", "electron_affinity_kcal_per_mol": 93.3}
{"radical": "[O]C(=O)c1cnc(C(F)(F)F)cn1", "anion": "O=C([O-])c1cnc(C(F)(F)F)cn1", "electron_affinity_kcal_per_mol": 96.5}
{"radical": "[O]C(=O)c1cnc(CO)cn1", "anion": "O=C([O-])c1cnc(CO)cn1", "electron_affinity_kcal_per_mol": 91.2}
{"radical": "[O]Cc1cnc(C(=O)O)cn1", "anion": "O=C(O)c1cnc(C[O-])cn1", "electron_affinity_kcal_per_mol": 65.8}
{"radical": "[O]C(=O)c1cnc(Cl)cn1", "anion": "O=C([O-])c1cnc(Cl)cn1", "electron_affinity_kcal_per_mol": 92.8}